Calculated isomers (isolated molecules, 298.15 K)

C15H20BrCl2NO3S (±1.4 kJ/mol)

isomer: ΔH relative to the lowest isomer listed (kJ/mol)
CNc1cc(Br)c(SC)c(Cl)c1[C@](C)(CCl)C[C@@H](CO)C(=O)O: 8.9
CNc1cc(Br)c(SC)c(Cl)c1[C@](C)(CCl)C[C@H](CO)C(=O)O: 0.0

C5H7NO3 (±0.8 kJ/mol)

O=CCC(=O)/N=C\CO: 7.7
O=CCC(=O)/N=C/CO: 0.0

C4H3FN2O (±0.8 kJ/mol)

N#CCC(=O)/N=C/F: 0.0
N#CCC(=O)/N=C\F: 0.0

C11H13F3O (±1 kJ/mol)

C#CC[C@H](C=C)C[C@@H](C=C)OC(F)(F)F: 1.6
C#CC[C@H](C=C)C[C@H](C=C)OC(F)(F)F: 0.0

C9H16FOP (±2 kJ/mol)

C=C[C@H](OC/C=C/CF)P(C)C: 3.1
C=C[C@H](CF)OC/C=C/P(C)C: 0.0

C7H7NO2 (±0.8 kJ/mol)

C#CC/N=C\C=C/C(=O)O: 23.9
C#CC/N=C\C=C\C(=O)O: 12.7
C#CC/N=C/C=C\C(=O)O: 4.8
C#CC/N=C/C=C/C(=O)O: 0.0